# Computed electron affinities of radicals (isolated molecules, 298.15 K, from a machine-learned potential, ±0.6 kcal/mol)

radical	anion	electron affinity (kcal/mol)
N[C](Br)C(=O)OC[N+](=O)[O-]	N[C-](Br)C(=O)OC[N+](=O)[O-]	46.2
[CH2]C(=O)OC(CF)c1ccccc1	[CH2-]C(=O)OC(CF)c1ccccc1	48.2
[N-]=[N+]=CC(=O)[CH]c1ccc(Cl)cc1	[N-]=[N+]=CC(=O)[CH-]c1ccc(Cl)cc1	55.9
CP(C)C1CCCC[C](C(=O)O)C1[N+](=O)[O-]	CP(C)C1CCCC[C-](C(=O)O)C1[N+](=O)[O-]	57.2
CP(C)C1CCCCC(C([O])=O)C1[N+](=O)[O-]	CP(C)C1CCCCC(C(=O)[O-])C1[N+](=O)[O-]	93.0
[CH2]S(=O)(=O)N1CCC(Cc2ccccc2)CC1=O	[CH2-]S(=O)(=O)N1CCC(Cc2ccccc2)CC1=O	57.5
CS(=O)(=O)N1CCC(Cc2ccccc2)[CH]C1=O	CS(=O)(=O)N1CCC(Cc2ccccc2)[CH-]C1=O	53.0
[CH2]C(=O)Oc1cccnn1	[CH2-]C(=O)Oc1cccnn1	57.9